# Conformers, calculated (isolated molecules, atoms numbered as in the SMILES, hydrogens last, machine-learned potential, ±0.1 kcal/mol)

## C[C@@H](CCl)C1CC1

conformer: shape | ΔE (kcal/mol)
1: C1-C2-C3-Cl4 -64°; C1-C2-C5-C6 154° | 0.00
2: C1-C2-C3-Cl4 63°; C1-C2-C5-C6 154° | 0.17
3: C1-C2-C3-Cl4 -173°; C1-C2-C5-C6 148° | 0.86
4: C1-C2-C3-Cl4 -65°; C1-C2-C5-C6 -48° | 1.52
5: C1-C2-C3-Cl4 -174°; C1-C2-C5-C6 25° | 1.69

## C#CCNC(=O)[C@@H](C[N+](=O)[O-])C(C)C

1: C2-C3-N4-C5 -173°; C3-N4-C5-O6 7°; N4-C5-C7-C8 125°; C5-C7-C8-N9 -64°; C7-C8-N9-O10 -14° | 0.00
2: C2-C3-N4-C5 -162°; C3-N4-C5-O6 6°; N4-C5-C7-C8 140°; C5-C7-C8-N9 -72°; C7-C8-N9-O10 -172° | 0.35
3: C2-C3-N4-C5 134°; C3-N4-C5-O6 0°; N4-C5-C7-C8 134°; C5-C7-C8-N9 -180°; C7-C8-N9-O10 -117° | 1.07
4: C2-C3-N4-C5 93°; C3-N4-C5-O6 12°; N4-C5-C7-C8 93°; C5-C7-C8-N9 -70°; C7-C8-N9-O10 151°; hydrogen bond N4-H···O11 2.25 Å | 1.87
5: C2-C3-N4-C5 -170°; C3-N4-C5-O6 4°; N4-C5-C7-C8 93°; C5-C7-C8-N9 -65°; C7-C8-N9-O10 -50° | 1.94